# Calculated reaction thermochemistry (isolated molecules, 298.15 K, ±3 kJ/mol)

| reaction | reaction enthalpy (kJ/mol) |
| --- | --- |
| Clc1nccc2c1CSCC2 + Cl ⇌ c1cc2c(cn1)CSCC2 + ClCl | 130.5 |